Bonds broken and formed (computed, isolated molecules, 298.15 K, bond dissociation enthalpies in kcal/mol, from a machine-learned potential, ±0.5 kcal/mol)

COC(=O)C1CCCC(O)O1 + F -> COC(=O)C1CCCC(F)O1 + O
Broken: C-O in COC(=O)C1CCCC(O)O1 100.5, F-H in F 136.3
Formed: C-F in COC(=O)C1CCCC(F)O1 118.5, O-H in O 118.6
ΔH = 236.8 - 237.1 = -0.3 kcal/mol

C#CC1=CCCC1C(N)=O + N -> C#CN + NC(=O)C1C=CCC1
Broken: C-C in C#CC1=CCCC1C(N)=O 143.7, N-H in N 107.2
Formed: C-N in C#CN 120.8, C-H in NC(=O)C1C=CCC1 114.0
ΔH = 250.9 - 234.8 = 16.1 kcal/mol

C#CC(CN)CC#N + OO -> C#CC(O)CN + N#CCO
Broken: C-C in C#CC(CN)CC#N 72.1, O-O in OO 50.1
Formed: C-O in C#CC(O)CN 85.3, C-O in N#CCO 83.3
ΔH = 122.2 - 168.6 = -46.4 kcal/mol

CSCSCc1ccccc1 + CCl -> CSCc1ccccc1 + CSCCl
Broken: S-C in CSCSCc1ccccc1 69.6, C-Cl in CCl 83.6
Formed: S-C in CSCc1ccccc1 75.0, C-Cl in CSCCl 76.0
ΔH = 153.2 - 151.0 = 2.2 kcal/mol